**Conformers, calculated (isolated molecules, atoms numbered as in the SMILES, hydrogens last, ±0.4 kJ/mol)**

O=C/C=C(\c1ccc(C(F)(F)F)cc1)C1CC1:

{"conformer": "1", "shape": "O1-C2-C3-C4 176°; C3-C4-C5-C6 121°; C7-C8-C9-F10 -156°; C3-C4-C15-C16 18°", "delta_e_kj_per_mol": 0.00}
{"conformer": "2", "shape": "O1-C2-C3-C4 -176°; C3-C4-C5-C6 -121°; C7-C8-C9-F10 124°; C3-C4-C15-C16 -83°", "delta_e_kj_per_mol": 0.01}
{"conformer": "3", "shape": "O1-C2-C3-C4 180°; C3-C4-C5-C6 91°; C7-C8-C9-F10 165°; C3-C4-C15-C16 -34°", "delta_e_kj_per_mol": 1.33}
{"conformer": "4", "shape": "O1-C2-C3-C4 8°; C3-C4-C5-C6 54°; C7-C8-C9-F10 168°; C3-C4-C15-C16 10°", "delta_e_kj_per_mol": 10.96}
{"conformer": "5", "shape": "O1-C2-C3-C4 -3°; C3-C4-C5-C6 67°; C7-C8-C9-F10 125°; C3-C4-C15-C16 -89°", "delta_e_kj_per_mol": 13.96}

O=C/C=C(\c1ccc([N+](=O)[O-])cc1)C1CC1:

{"conformer": "1", "shape": "O1-C2-C3-C4 179°; C3-C4-C5-C6 -89°; C7-C8-N9-O10 -1°; C3-C4-C14-C15 144°", "delta_e_kj_per_mol": 0.00}
{"conformer": "2", "shape": "O1-C2-C3-C4 -175°; C3-C4-C5-C6 50°; C7-C8-N9-O10 -2°; C3-C4-C14-C15 8°", "delta_e_kj_per_mol": 2.82}
{"conformer": "3", "shape": "O1-C2-C3-C4 177°; C3-C4-C5-C6 -62°; C7-C8-N9-O10 -1°; C3-C4-C14-C15 10°", "delta_e_kj_per_mol": 6.64}
{"conformer": "4", "shape": "O1-C2-C3-C4 180°; C3-C4-C5-C6 91°; C7-C8-N9-O10 -1°; C3-C4-C14-C15 -35°", "delta_e_kj_per_mol": 7.95}
{"conformer": "5", "shape": "O1-C2-C3-C4 8°; C3-C4-C5-C6 56°; C7-C8-N9-O10 -179°; C3-C4-C14-C15 8°", "delta_e_kj_per_mol": 15.89}